Electron affinities of radicals, calculated (isolated molecules, 298.15 K, from a machine-learned potential, ±0.02 eV)

radical,anion,electron affinity (eV)
CSCCc1cccc(C[NH])c1,CSCCc1cccc(C[NH-])c1,1.160
CC(=O)NCOC(=O)N[CH]C#N,CC(=O)NCOC(=O)N[CH-]C#N,1.781
C=CCC=C[C](OC=C)S(C)(=O)=O,C=CCC=C[C-](OC=C)S(C)(=O)=O,2.072
[CH2]C(=O)OC(C)CO,[CH2-]C(=O)OC(C)CO,2.197
CC(=O)OC(C)C[O],CC(=O)OC(C)C[O-],2.236
CS(=O)(=O)[C]1CCN(c2ccccc2)C(=O)C1,CS(=O)(=O)[C-]1CCN(c2ccccc2)C(=O)C1,2.238
CS(=O)(=O)C1[CH]C(=O)N(c2ccccc2)CC1,CS(=O)(=O)C1[CH-]C(=O)N(c2ccccc2)CC1,2.451
[CH2]S(=O)(=O)C(C=CCC=C)OC=C,C=CCC=CC(OC=C)S([CH2-])(=O)=O,2.609
[CH2]S(=O)(=O)C1CCN(c2ccccc2)C(=O)C1,[CH2-]S(=O)(=O)C1CCN(c2ccccc2)C(=O)C1,2.663
CN(C)C=C(B([O])O)C1CC1,CN(C)C=C(B([O-])O)C1CC1,2.757
C=CC1=CC=C(C(F)(F)F)[N]1,C=Cc1ccc(C(F)(F)F)[n-]1,2.815
COC(=O)[CH]C(=O)c1cccc(C(N)=O)c1,COC(=O)[CH-]C(=O)c1cccc(C(N)=O)c1,3.314
CC(=O)[N]COC(=O)NCC#N,CC(=O)[N-]COC(=O)NCC#N,3.406
COC(=O)CC(=O)c1cccc(C([NH])=O)c1,COC(=O)CC(=O)c1cccc(C([NH-])=O)c1,3.468
C=CC(Cl)[N]C(=O)c1ccccc1,C=CC(Cl)[N-]C(=O)c1ccccc1,3.554
CC(=O)NCOC(=O)[N]CC#N,CC(=O)NCOC(=O)[N-]CC#N,3.738